Distorted molecules, calculated forces (kcal/mol/Å, ±0.2) and positions (Å). Atoms in the order of the SMILES, hydrogens last

C(=C/C=C\c1cccs1)/C=C\Oc1ccccc1

Energy above the relaxed shape: 12.6 kcal/mol

32
forces, positions
C -0.8 -0.3 0.3 -0.319 0.648 -0.052
C 0.8 0.4 -1.1 -1.020 1.225 -1.054
C -6.7 0.6 0.3 -2.463 1.284 -1.140
C -82.0 6.5 9.3 -3.177 1.684 -2.215
C -6.1 1.0 0.6 -2.650 2.015 -3.531
C 0.1 -0.4 0.3 -1.568 1.505 -4.210
C 0.6 0.0 -0.3 -1.404 2.070 -5.501
C -0.2 0.3 0.3 -2.364 2.997 -5.793
S 0.0 -0.3 0.3 -3.470 3.183 -4.503
C 0.4 0.7 -0.3 -0.886 -0.091 1.055
C 0.2 -0.8 0.9 -0.160 -0.596 2.061
O -0.2 0.1 -0.2 1.183 -0.369 2.151
C -0.2 0.3 0.1 1.937 -1.294 2.831
C -0.7 -0.7 -0.3 1.593 -2.638 2.899
C 0.3 0.6 0.2 2.426 -3.516 3.588
C 0.2 -0.6 0.2 3.591 -3.060 4.191
C 1.1 0.1 0.6 3.928 -1.712 4.099
C -0.2 0.3 -0.3 3.104 -0.825 3.423
H 0.1 0.0 -0.1 0.760 0.725 -0.070
H 0.2 0.1 0.0 -0.464 1.719 -1.840
H 0.2 -0.3 0.2 -3.026 1.032 -0.251
H 93.7 -7.4 -10.4 -4.466 1.788 -2.078
H 0.1 -0.3 0.1 -0.941 0.724 -3.810
H -0.1 0.0 0.2 -0.617 1.794 -6.185
H 0.0 -0.1 -0.1 -2.477 3.578 -6.693
H -0.4 -0.1 0.1 -1.951 -0.264 1.101
H 0.2 0.3 -0.4 -0.595 -1.158 2.878
H 0.4 0.2 0.2 0.703 -3.001 2.404
H 0.0 -0.3 0.0 2.161 -4.562 3.642
H -0.5 0.5 -0.4 4.234 -3.748 4.722
H -0.7 -0.3 -0.4 4.835 -1.348 4.562
H 0.0 -0.1 0.1 3.345 0.225 3.345

CC(C)(C)CC([SiH3])=C=O

Energy above the relaxed shape: 36.3 kcal/mol

23
forces, positions
C -40.5 13.4 89.0 -1.541 0.084 -1.227
C -8.5 -56.7 -62.6 -0.165 0.613 -0.799
C -37.4 57.6 77.3 0.534 1.131 -2.105
C -58.7 81.9 12.3 -0.182 1.587 0.281
C 67.7 -83.7 -13.4 0.625 -0.562 -0.327
C 61.3 94.8 -14.2 0.236 -1.405 0.948
Si 44.5 -24.1 4.5 0.968 -1.026 2.596
C -18.3 -10.1 4.8 -0.703 -2.236 0.911
O -54.4 -53.2 -2.4 -1.559 -2.980 0.953
H 4.6 -20.9 -6.1 -2.166 0.955 -1.525
H 19.7 21.2 -53.1 -2.051 -0.328 -0.204
H 4.7 5.0 -12.3 -1.546 -0.775 -1.882
H 36.5 5.6 -1.6 1.475 1.474 -1.780
H 3.4 -44.3 -46.1 0.579 0.427 -2.838
H 0.1 -10.5 -5.2 0.002 2.043 -2.418
H -9.4 -0.8 0.9 0.832 1.932 0.534
H 17.1 7.1 -21.7 -0.733 1.224 1.197
H 37.3 -43.1 27.3 -0.832 2.533 -0.125
H -8.2 1.1 4.7 1.668 -0.232 -0.152
H -22.0 43.1 25.9 0.856 -1.403 -1.139
H -38.6 10.8 6.0 2.544 -1.305 2.433
H -2.2 -3.3 -5.7 0.796 0.352 3.123
H 1.4 8.9 -8.1 0.458 -2.018 3.606